**Bonds broken and formed, calculated (gas phase, 298.15 K, bond dissociation enthalpies in kcal/mol, from a machine-learned potential, ±0.6 kcal/mol)**

C#CC1CC(Cc2ccccc2)CCC1=O + F → FCc1ccccc1 + C#CC1CCCCC1=O
Broken: C-C in C#CC1CC(Cc2ccccc2)CCC1=O 78.1, F-H in F 136.3
Formed: C-F in FCc1ccccc1 98.9, C-H in C#CC1CCCCC1=O 99.8
ΔH = 214.4 - 198.7 = 15.7 kcal/mol